Reaction enthalpies from bond strengths, computed (gas phase, 298.15 K, bond dissociation enthalpies in kJ/mol, from a machine-learned potential, ±2 kJ/mol)

c1cc2c(cn1)CCCC2 + Cl (hydrogen chloride) -> ClC1CCCc2cnccc21 + [H][H] (hydrogen): ΔH 60 kJ/mol
  broken: C-H in c1cc2c(cn1)CCCC2 362, Cl-H in Cl (hydrogen chloride) 431
  formed: C-Cl in ClC1CCCc2cnccc21 298, H-H in [H][H] (hydrogen) 435

C=CCOC(=O)OCSC + C (methane) -> CSCOC(C)=O + C=CCO (allyl alcohol): ΔH 31 kJ/mol
  broken: C-O in C=CCOC(=O)OCSC 429, C-H in C (methane) 438
  formed: C-C in CSCOC(C)=O 394, O-H in C=CCO (allyl alcohol) 442

C#CC(C)(C)CCO + OO (hydrogen peroxide) -> OCCO (ethylene glycol) + C#CC(C)(C)O: ΔH -218 kJ/mol
  broken: C-C in C#CC(C)(C)CCO 320, O-O in OO (hydrogen peroxide) 210
  formed: C-O in OCCO (ethylene glycol) 400, C-O in C#CC(C)(C)O 348

NC(=S)NOC(F)(F)F + Br (hydrogen bromide) -> NC(=S)NBr + OC(F)(F)F: ΔH -75 kJ/mol
  broken: N-O in NC(=S)NOC(F)(F)F 236, Br-H in Br (hydrogen bromide) 365
  formed: N-Br in NC(=S)NBr 176, O-H in OC(F)(F)F 500